## Reaction enthalpies from bond strengths, calculated (isolated molecules, 298.15 K, bond dissociation enthalpies in kJ/mol, from a machine-learned potential, ±2 kJ/mol)

CC(=O)CCCCCS + CCl → CCCCCS + CC(=O)CCl: ΔH 12.6 kJ/mol
  broken: C-C in CC(=O)CCCCCS 355.8, C-Cl in CCl 349.7
  formed: C-C in CCCCCS 374.0, C-Cl in CC(=O)CCl 318.9

CC(=O)NCCCCCBr + Br → BrCCBr + CCCNC(C)=O: ΔH 23.7 kJ/mol
  broken: C-C in CC(=O)NCCCCCBr 369.8, Br-H in Br 364.7
  formed: C-Br in BrCCBr 286.6, C-H in CCCNC(C)=O 424.2